Calculated deprotonation enthalpies (gas phase, 298.15 K, machine-learned potential, ±0.5 kcal/mol):

**C[Si](C)(C)N1C=CNC=C1**

ion formed,atom,deprotonation enthalpy (kcal/mol)
C[Si](C)(C)N1C=C[N-]C=C1,N,363.1

**Clc1ccc(N2C=CNC=C2)cc1**

ion formed,atom,deprotonation enthalpy (kcal/mol)
Clc1ccc(N2C=C[N-]C=C2)cc1,N,349.3

**FC(F)(F)N1C=CNC=C1**

ion formed,atom,deprotonation enthalpy (kcal/mol)
FC(F)(F)N1C=C[N-]C=C1,N,351.8

**FC(F)(F)c1ccc(N2C=CNC=C2)cc1**

ion formed,atom,deprotonation enthalpy (kcal/mol)
FC(F)(F)c1ccc(N2C=C[N-]C=C2)cc1,N,345.1

**FC(F)N1C=CNC=C1**

ion formed,atom,deprotonation enthalpy (kcal/mol)
FC(F)N1C=C[N-]C=C1,N,354.2

**N#CCN1C=CNC=C1**

ion formed,atom,deprotonation enthalpy (kcal/mol)
N#CCN1C=C[N-]C=C1,N,355.6
N#C[CH-]N1C=CNC=C1,C,366.5

**NC(=O)N1C=CNC=C1**

ion formed,atom,deprotonation enthalpy (kcal/mol)
NC(=O)N1C=C[N-]C=C1,N,352.9
[NH-]C(=O)N1C=CNC=C1,N,353.9